Calculated reaction enthalpies from bond strengths (gas phase, 298.15 K, bond dissociation enthalpies in kJ/mol, from a machine-learned potential, ±1.9 kJ/mol)

CC(C)C(Cl)CO + O → CC(C)(O)C(Cl)CO + [H][H]; broken C-H in CC(C)C(Cl)CO 396, O-H in O 496; formed C-O in CC(C)(O)C(Cl)CO 392, H-H in [H][H] 435; ΔH 892 - 827 = 65 kJ/mol

O=[N+]([O-])C(Cl)CO + C → CO + CC(Cl)[N+](=O)[O-]; broken O-C in O=[N+]([O-])C(Cl)CO 399, C-H in C 438; formed O-C in CO 384, C-H in CC(Cl)[N+](=O)[O-] 431; ΔH 837 - 815 = 22 kJ/mol

OCC(Cl)C1CO1 + Br → ClC(Br)C1CO1 + CO; broken C-C in OCC(Cl)C1CO1 357, Br-H in Br 365; formed C-Br in ClC(Br)C1CO1 265, C-H in CO 402; ΔH 722 - 667 = 55 kJ/mol

OCC(Cl)Cl + O → OCC(O)(Cl)Cl + [H][H]; broken C-H in OCC(Cl)Cl 405, O-H in O 496; formed C-O in OCC(O)(Cl)Cl 406, H-H in [H][H] 435; ΔH 901 - 841 = 60 kJ/mol

OCC(O)Cl + OO → OCO + OC(O)Cl; broken C-C in OCC(O)Cl 366, O-O in OO 210; formed C-O in OCO 413, C-O in OC(O)Cl 415; ΔH 576 - 828 = -252 kJ/mol

C#CC(O)C(=O)OC + S → COC(=O)C(O)S + C#C; broken C-C in C#CC(O)C(=O)OC 441, S-H in S 380; formed C-S in COC(=O)C(O)S 247, C-H in C#C 557; ΔH 821 - 804 = 17 kJ/mol

C#CC(O)C(=O)OCC + OO → O + C#CC(O)C(=O)OCCO; broken H-C in C#CC(O)C(=O)OCC 431, O-O in OO 210; formed H-O in O 496, C-O in C#CC(O)C(=O)OCCO 401; ΔH 641 - 897 = -256 kJ/mol